Computed isomers (gas phase, 298.15 K, ±0.2 kcal/mol):

**C7H13NS2**

isomer	ΔH relative to the lowest isomer listed (kcal/mol)
C=C[C@H](N/C=C\SC)SC	0.0
C=C[C@H](N/C=C/SC)SC	3.3

**C12H13NO3**

isomer	ΔH relative to the lowest isomer listed (kcal/mol)
C=C(CO/C=C\OC(C)=O)c1ccncc1	0.0
C=C(CO/C=C/OC(C)=O)c1ccncc1	0.6

**C11H21NO**

isomer	ΔH relative to the lowest isomer listed (kcal/mol)
CC(C)(C)[C@H]1CCC(=O)[C@@H](CN)C1	0.0
CC(C)(C)[C@H]1CCC(=O)[C@H](CN)C1	2.5